Calculated positions (Å), a relaxed molecule. Atoms in the order of the SMILES, hydrogens last

# OC/C(Cc1ccco1)=N/O

atom x y z
O1 -0.173 2.009 -1.626
C2 0.920 1.137 -1.398
C3 1.229 1.000 0.067
C4 0.134 0.594 1.023
C5 -0.707 -0.520 0.512
C6 -0.742 -1.850 0.771
C7 -1.766 -2.405 -0.064
C8 -2.277 -1.371 -0.771
O9 -1.646 -0.208 -0.434
N10 2.431 1.267 0.406
O11 2.646 1.111 1.786
H12 -0.976 1.514 -1.443
H13 1.790 1.560 -1.894
H14 0.724 0.149 -1.825
H15 -0.494 1.468 1.212
H16 0.578 0.297 1.969
H17 -0.115 -2.369 1.474
H18 -2.079 -3.431 -0.124
H19 -3.054 -1.288 -1.507
H20 3.575 1.338 1.867

Bonds of each atom but hydrogen, with their lengths:
O1: C2 1.417, H12 0.961
C2: O1 1.417, C3 1.503, H13 1.087, H14 1.094
C3: C2 1.503, C4 1.509, N10 1.277
C4: C3 1.509, C5 1.486, H15 1.093, H16 1.086
C5: C4 1.486, C6 1.355, O9 1.369
C6: C5 1.355, C7 1.433, H17 1.075
C7: C6 1.433, C8 1.353, H18 1.074
C8: C7 1.353, O9 1.365, H19 1.073
O9: C5 1.369, C8 1.365
N10: C3 1.277, O11 1.405
O11: N10 1.405, H20 0.960